Geometry, calculated (gas phase, Å, at the energy minimum):

21
C8H12O
H -0.389 -0.745 -0.393
C -2.804 -1.780 0.280
H 0.022 2.198 -0.591
H 0.962 2.368 0.905
C -2.008 -0.814 1.031
H 3.258 -0.542 -0.002
H -1.623 0.497 -0.643
H -1.426 -1.327 1.796
H 1.340 1.551 -2.383
C 2.475 0.004 0.520
C 0.562 1.650 0.188
C -3.444 -2.569 -0.369
C 1.684 0.857 -0.424
H 2.933 0.616 1.298
H 1.824 -0.710 1.025
C 1.943 0.934 -1.730
H -4.014 -3.268 -0.928
H -2.662 -0.107 1.541
O -0.337 0.847 0.935
H 2.766 0.392 -2.175
C -1.061 -0.050 0.121
SMILES: C#CCCOCC(=C)C

17
C6H8O3
H 0.697 -4.861 -0.461
C -0.077 -2.911 0.397
H -0.046 3.593 -2.258
H -1.623 -1.533 0.743
O 0.325 3.393 -1.390
O -1.084 1.659 -1.616
H -0.404 -1.605 2.007
H -0.012 -0.454 -0.786
C -0.554 -1.638 0.928
H 1.250 -0.548 0.464
H 1.344 1.797 0.339
H 0.015 2.685 1.081
C 0.252 1.870 0.398
C 0.172 -0.469 0.289
C -0.266 2.255 -0.973
O -0.329 0.709 0.899
C 0.341 -3.944 -0.063
SMILES: C#CCCOCC(=O)O

18
C6H10O2
H -2.204 4.545 -0.265
H -0.095 0.630 -0.800
C 0.071 0.708 0.276
C 1.572 -1.091 0.272
O 0.404 -0.556 0.824
H 1.802 -1.971 0.878
H 2.387 -0.366 0.314
H 0.856 -3.390 -0.733
O 1.444 -1.433 -1.074
C 0.532 -2.498 -1.275
H -1.012 1.215 2.052
C -1.916 3.586 0.088
H -1.987 0.458 0.804
C -1.190 1.181 0.977
H 0.889 1.416 0.444
C -1.602 2.498 0.499
H -0.472 -2.228 -0.944
H 0.520 -2.707 -2.340
SMILES: C#CCCOCOC

15
C5H8OS
H -0.096 0.961 0.397
H -0.757 -1.206 1.415
H 0.546 -2.019 0.561
O -0.670 -0.403 -1.048
H 2.613 -0.159 3.752
H 0.191 0.844 -2.450
H -1.313 0.009 -2.898
C 1.940 -0.425 2.976
S -1.673 2.049 -1.679
C 0.230 0.013 -0.038
H 1.230 0.153 -0.462
H -2.876 1.480 -1.554
C 0.251 -1.075 1.020
C -0.789 0.514 -2.094
C 1.171 -0.738 2.102
SMILES: C#CCCOCS

27
C12H11F3O
H 1.087 -1.867 0.153
F -1.839 -1.783 3.946
C -0.577 -0.869 -0.755
F -3.582 -0.773 3.180
F -3.304 -2.873 2.810
H -0.415 0.085 -2.667
H 0.977 1.876 -2.039
H 0.941 1.255 -0.380
C -2.660 -1.699 2.894
H 3.403 0.913 -0.456
H 3.446 1.530 -2.100
H -2.387 0.097 -1.375
C -2.568 -0.704 0.604
C 1.474 1.201 -1.334
C 3.026 2.971 -0.630
H 3.123 5.087 0.173
H -0.107 -2.331 2.274
C 0.161 -0.610 -2.045
C 2.924 1.608 -1.146
C -1.921 -1.383 1.629
C -0.605 -1.808 1.470
O 1.470 -0.119 -1.841
C -1.890 -0.446 -0.582
H -3.586 -0.367 0.737
C 3.069 4.097 -0.203
C 0.061 -1.551 0.281
H 0.281 -1.540 -2.599
SMILES: C#CCCOCc1ccc(C(F)(F)F)cc1